# Geometry and vibrations, calculated (gas phase, Å, at the energy minimum)

## OC[C@@H](Cl)COc1ccccc1, C9H11ClO2

Frequencies (harmonic, cm-1): 34, 44, 92, 100, 169, 233, 234, 251, 272, 365, 397, 419, 476, 514, 574, 622, 632, 702, 737, 765, 831, 842, 899, 905, 976, 980, 998, 1015, 1028, 1045, 1085, 1106, 1139, 1141, 1171, 1195, 1217, 1257, 1266, 1281, 1330, 1360, 1362, 1390, 1425, 1433, 1492, 1504, 1515, 1536, 1639, 1653, 3035, 3040, 3090, 3113, 3118, 3185, 3192, 3204, 3212, 3221, 3813
Zero-point energy: 117.0 kcal/mol
Entropy at 298.15 K (vibrations below 60 cm^-1 counted as 60): 447.4 J/(mol K)
Rotational constants (GHz): 2.003, 0.343, 0.323

23
OC[C@@H](Cl)COc1ccccc1
H 1.062 1.955 1.899
H 3.708 1.493 1.084
O -0.239 0.643 0.122
C -0.934 -0.509 -0.101
H 0.772 2.942 -0.365
C -1.299 -2.665 -1.098
H -0.960 -3.457 -1.750
H 0.435 -1.461 -1.470
O 2.927 1.266 1.597
H 0.786 0.808 -1.669
H 2.247 3.226 1.542
H 1.691 0.036 -0.340
H -2.459 0.186 1.223
C -0.503 -1.530 -0.941
C 0.970 0.817 -0.593
C -2.928 -1.754 0.410
C -2.148 -0.622 0.576
H -3.868 -1.834 0.936
C -2.508 -2.785 -0.430
C 1.508 2.166 -0.166
Cl 2.929 2.535 -1.198
H -3.118 -3.667 -0.559
C 1.928 2.211 1.292

## NC[C@@H]1CCC[C@@H]1NCCOCc1cccnc1, C14H23N3O

Frequencies (harmonic, cm-1): 15, 20, 26, 38, 66, 76, 79, 125, 142, 183, 190, 222, 238, 254, 277, 310, 340, 366, 393, 404, 442, 469, 521, 590, 624, 642, 648, 660, 727, 786, 800, 806, 820, 842, 849, 877, 883, 914, 922, 932, 948, 972, 980, 1008, 1017, 1019, 1038, 1046, 1057, 1061, 1069, 1097, 1111, 1125, 1132, 1138, 1149, 1183, 1196, 1214, 1219, 1229, 1247, 1252, 1258, 1265, 1285, 1293, 1306, 1311, 1323, 1342, 1350, 1359, 1368, 1385, 1392, 1400, 1407, 1414, 1434, 1461, 1492, 1496, 1498, 1499, 1503, 1510, 1515, 1516, 1524, 1623, 1643, 1664, 2912, 2953, 2999, 3006, 3025, 3048, 3049, 3051, 3053, 3061, 3067, 3085, 3095, 3096, 3104, 3116, 3155, 3174, 3186, 3208, 3496, 3517, 3582
Zero-point energy: 228.6 kcal/mol
Entropy at 298.15 K (vibrations below 60 cm^-1 counted as 60): 577.0 J/(mol K)
Rotational constants (GHz): 1.093, 0.132, 0.127

41
NC[C@@H]1CCC[C@@H]1NCCOCc1cccnc1
H 0.454 -1.694 -2.306
C -2.325 -0.265 -3.809
H -3.323 -0.027 -3.438
H 1.645 -0.643 0.792
C 0.686 1.066 4.566
H 3.573 -0.488 3.786
H -2.036 -1.451 -2.005
H 0.272 1.346 -0.702
H -2.452 -0.995 -4.609
H 0.288 1.426 -3.290
H 2.143 2.387 2.504
H -2.036 0.876 -1.443
H 0.322 -0.926 -3.863
O 0.904 1.112 1.582
N 2.568 -0.745 5.562
C -0.779 1.497 -3.077
H -2.338 1.771 -4.604
H 2.918 0.881 1.988
H -1.110 -2.731 -4.555
C 1.801 0.721 3.806
C -1.113 0.530 -1.938
H -0.990 2.529 -2.802
C -1.618 1.021 -4.283
H -1.318 0.069 0.674
C 2.699 -0.188 4.353
C -0.225 -1.537 -3.143
H 0.468 -0.844 2.112
C 0.720 -0.250 1.229
H 1.400 -0.857 7.247
H -0.321 0.739 6.441
N -0.487 -2.833 -3.765
H -0.957 -3.443 -3.108
H -0.044 1.760 4.169
C -0.394 -0.313 0.216
C -1.464 -0.783 -2.656
C 1.495 -0.397 6.272
N -0.025 0.419 -0.983
H -0.974 0.815 -5.137
C 2.013 1.308 2.436
C 0.528 0.498 5.819
H -0.567 -1.360 -0.042